Electron affinities of radicals (computed, gas phase, 298.15 K, ±0.5 kcal/mol)

| radical | anion | electron affinity (kcal/mol) |
| --- | --- | --- |
| [CH2]C(=O)OCC(C)F | [CH2-]C(=O)OCC(C)F | 45.6 |
| [CH2]C(=O)OCC(C)N[N+](=O)[O-] | [CH2-]C(=O)OCC(C)N[N+](=O)[O-] | 60.2 |
| [CH2]C(=O)OCC(C)O | [CH2-]C(=O)OCC(C)O | 51.0 |
| CC(=O)OCC(C)[O] | CC(=O)OCC(C)[O-] | 54.0 |